# Conformers, computed (isolated molecules, atoms numbered as in the SMILES, hydrogens last, from a machine-learned potential, ±0.4 kJ/mol)

## C[Si](C)(C)[C@@H](Cc1cccs1)C(=O)O

| conformer | shape | energy above the lowest (kJ/mol) |
| --- | --- | --- |
| 1 | C1-Si2-C5-C6 -43°; Si2-C5-C6-C7 -61°; C5-C6-C7-C8 118°; Si2-C5-C12-O13 -86°; C5-C12-O14-H30 -177° | 0.0 |
| 2 | C1-Si2-C5-C6 68°; Si2-C5-C6-C7 -170°; C5-C6-C7-C8 -93°; Si2-C5-C12-O13 -87°; C5-C12-O14-H30 -178° | 0.1 |
| 3 | C1-Si2-C5-C6 -49°; Si2-C5-C6-C7 -172°; C5-C6-C7-C8 5°; Si2-C5-C12-O13 94°; C5-C12-O14-H30 180° | 5.8 |
| 4 | C1-Si2-C5-C6 -58°; Si2-C5-C6-C7 -172°; C5-C6-C7-C8 -100°; Si2-C5-C12-O13 88°; C5-C12-O14-H30 178° | 5.9 |
| 5 | C1-Si2-C5-C6 71°; Si2-C5-C6-C7 -167°; C5-C6-C7-C8 102°; Si2-C5-C12-O13 91°; C5-C12-O14-H30 180° | 6.6 |

## C[Si](C)(C)CC(C(=O)O)C(=O)O

| conformer | shape | energy above the lowest (kJ/mol) |
| --- | --- | --- |
| 1 | C1-Si2-C5-C6 -46°; Si2-C5-C6-C7 175°; C5-C6-C7-O8 -7°; C6-C7-O9-H25 180°; C5-C6-C10-O11 108° | 0.0 |
| 2 | C1-Si2-C5-C6 57°; Si2-C5-C6-C7 63°; C5-C6-C7-O8 -124°; C6-C7-O9-H25 180°; C5-C6-C10-O11 -52°; hydrogen bond O12-H···O8 1.72 Å | 0.3 |
| 3 | C1-Si2-C5-C6 -67°; Si2-C5-C6-C7 164°; C5-C6-C7-O8 106°; C6-C7-O9-H25 178°; C5-C6-C10-O11 -22° | 1.0 |
| 4 | C1-Si2-C5-C6 166°; Si2-C5-C6-C7 47°; C5-C6-C7-O8 -93°; C6-C7-O9-H25 -176°; C5-C6-C10-O11 -2° | 2.9 |
| 5 | C1-Si2-C5-C6 -60°; Si2-C5-C6-C7 -67°; C5-C6-C7-O8 135°; C6-C7-O9-H25 -177°; C5-C6-C10-O11 119° | 3.8 |

## C[Si](C)(C)C[C@@H](C=O)C(=O)O

| conformer | shape | energy above the lowest (kJ/mol) |
| --- | --- | --- |
| 1 | C1-Si2-C5-C6 84°; Si2-C5-C6-C7 170°; C5-C6-C7-O8 102°; C5-C6-C9-O10 81°; C6-C9-O11-H25 -10°; hydrogen bond O11-H···O8 1.76 Å | 0.0 |
| 2 | C1-Si2-C5-C6 -175°; Si2-C5-C6-C7 -64°; C5-C6-C7-O8 139°; C5-C6-C9-O10 42°; C6-C9-O11-H25 4°; hydrogen bond O11-H···O8 1.74 Å | 4.0 |
| 3 | C1-Si2-C5-C6 -51°; Si2-C5-C6-C7 84°; C5-C6-C7-O8 -2°; C5-C6-C9-O10 -108°; C6-C9-O11-H25 -178° | 4.1 |
| 4 | C1-Si2-C5-C6 -170°; Si2-C5-C6-C7 84°; C5-C6-C7-O8 0°; C5-C6-C9-O10 113°; C6-C9-O11-H25 179° | 6.0 |
| 5 | C1-Si2-C5-C6 50°; Si2-C5-C6-C7 -74°; C5-C6-C7-O8 -12°; C5-C6-C9-O10 72°; C6-C9-O11-H25 178° | 7.1 |

## C[Si](C)(C)C[C@@H](Cl)C(=O)O

| conformer | shape | energy above the lowest (kJ/mol) |
| --- | --- | --- |
| 1 | C1-Si2-C5-C6 -168°; Si2-C5-C6-Cl7 177°; C5-C6-C8-O9 117°; C6-C8-O10-H23 179° | 0.0 |
| 2 | C1-Si2-C5-C6 172°; Si2-C5-C6-Cl7 168°; C5-C6-C8-O9 -32°; C6-C8-O10-H23 177° | 0.2 |
| 3 | C1-Si2-C5-C6 -86°; Si2-C5-C6-Cl7 61°; C5-C6-C8-O9 -24°; C6-C8-O10-H23 178° | 3.0 |
| 4 | C1-Si2-C5-C6 -159°; Si2-C5-C6-Cl7 172°; C5-C6-C8-O9 80°; C6-C8-O10-H23 -10° | 4.6 |
| 5 | C1-Si2-C5-C6 -150°; Si2-C5-C6-Cl7 -56°; C5-C6-C8-O9 21°; C6-C8-O10-H23 -176° | 6.2 |

## Cc1ccc([C@@H](CBr)C(=O)O)cc1

| conformer | shape | energy above the lowest (kJ/mol) |
| --- | --- | --- |
| 1 | C4-C5-C6-C7 -67°; C5-C6-C7-Br8 -172°; C5-C6-C9-O10 -85°; C6-C9-O11-H22 -177° | 0.0 |
| 2 | C4-C5-C6-C7 113°; C5-C6-C7-Br8 -172°; C5-C6-C9-O10 -85°; C6-C9-O11-H22 -177° | 0.1 |
| 3 | C4-C5-C6-C7 115°; C5-C6-C7-Br8 -65°; C5-C6-C9-O10 -97°; C6-C9-O11-H22 -177° | 2.9 |
| 4 | C4-C5-C6-C7 118°; C5-C6-C7-Br8 -176°; C5-C6-C9-O10 98°; C6-C9-O11-H22 179° | 5.2 |
| 5 | C4-C5-C6-C7 121°; C5-C6-C7-Br8 -66°; C5-C6-C9-O10 94°; C6-C9-O11-H22 178° | 8.4 |

## Cc1ccc([C@@H](CCF)C(=O)O)cc1

| conformer | shape | energy above the lowest (kJ/mol) |
| --- | --- | --- |
| 1 | C4-C5-C6-C7 114°; C5-C6-C7-C8 -173°; C6-C7-C8-F9 61°; C5-C6-C10-O11 -98°; C6-C10-O12-H25 -177° | 0.0 |
| 2 | C4-C5-C6-C7 118°; C5-C6-C7-C8 -60°; C6-C7-C8-F9 -177°; C5-C6-C10-O11 -93°; C6-C10-O12-H25 -176° | 5.5 |
| 3 | C4-C5-C6-C7 117°; C5-C6-C7-C8 -162°; C6-C7-C8-F9 -56°; C5-C6-C10-O11 -80°; C6-C10-O12-H25 -178° | 6.6 |
| 4 | C4-C5-C6-C7 125°; C5-C6-C7-C8 -63°; C6-C7-C8-F9 -180°; C5-C6-C10-O11 100°; C6-C10-O12-H25 178° | 9.6 |
| 5 | C4-C5-C6-C7 -52°; C5-C6-C7-C8 -175°; C6-C7-C8-F9 -179°; C5-C6-C10-O11 100°; C6-C10-O12-H25 177° | 10.4 |